Calculated tautomeric equilibria (isolated molecules, 298.15 K, machine-learned potential, ±1.7 kJ/mol)

| tautomer A | tautomer B | ΔH (A to B) (kJ/mol) | ΔG (A to B) (kJ/mol) |
| --- | --- | --- | --- |
| C#CCOCOC(=C)O | C#CCOCOC(C)=O | -102.2 | -103.5 |